Proton affinities of COC1CC(C#N)CN1 (computed, gas phase, 298.15 K, machine-learned potential, ±2 kJ/mol):

| ion formed | atom | proton affinity (kJ/mol) |
| --- | --- | --- |
| COC1CC(C#N)C[NH2+]1 | N | 899.4 |
| COC1CC(C#[NH+])CN1 | N | 826.6 |